Bond strengths, computed (isolated molecules, 298.15 K, from a machine-learned potential, ±0.03 eV)

CC(C)c1cccc(CCBr)c1:

{"bond": "C-C", "radicals_formed": "[CH3] (methyl radical) + C[CH]c1cccc(CCBr)c1", "bond_dissociation_enthalpy_ev": 3.341}
{"bond": "C-C", "radicals_formed": "C[CH]C (isopropyl radical) + BrCCc1c[c]ccc1", "bond_dissociation_enthalpy_ev": 4.375}
{"bond": "C-C", "radicals_formed": "CC(C)c1c[c]ccc1 + [CH2]CBr", "bond_dissociation_enthalpy_ev": 4.372}
{"bond": "C-C", "radicals_formed": "[CH2]c1cccc(C(C)C)c1 + [CH2]Br", "bond_dissociation_enthalpy_ev": 3.385}
{"bond": "C-Br", "radicals_formed": "[CH2]Cc1cccc(C(C)C)c1 + [Br] (bromine atom)", "bond_dissociation_enthalpy_ev": 3.121}
{"bond": "C-H", "radicals_formed": "[CH2]C(C)c1cccc(CCBr)c1 + [H] (hydrogen atom)", "bond_dissociation_enthalpy_ev": 4.403}
{"bond": "C-H", "radicals_formed": "C[C](C)c1cccc(CCBr)c1 + [H] (hydrogen atom)", "bond_dissociation_enthalpy_ev": 3.763}
{"bond": "C-H", "radicals_formed": "CC(C)c1[c]ccc(CCBr)c1 + [H] (hydrogen atom)", "bond_dissociation_enthalpy_ev": 4.871}
{"bond": "C-H", "radicals_formed": "CC(C)c1c[c]cc(CCBr)c1 + [H] (hydrogen atom)", "bond_dissociation_enthalpy_ev": 4.879}
{"bond": "C-H", "radicals_formed": "CC(C)c1cc[c]c(CCBr)c1 + [H] (hydrogen atom)", "bond_dissociation_enthalpy_ev": 4.899}
{"bond": "C-H", "radicals_formed": "CC(C)c1cccc([CH]CBr)c1 + [H] (hydrogen atom)", "bond_dissociation_enthalpy_ev": 3.765}
{"bond": "C-H", "radicals_formed": "CC(C)c1cccc(C[CH]Br)c1 + [H] (hydrogen atom)", "bond_dissociation_enthalpy_ev": 4.301}
{"bond": "C-H", "radicals_formed": "CC(C)c1[c]c(CCBr)ccc1 + [H] (hydrogen atom)", "bond_dissociation_enthalpy_ev": 4.855}

NC(F)C(=O)OCCl:

{"bond": "C-N", "radicals_formed": "[NH2] (amino radical) + O=C([CH]F)OCCl", "bond_dissociation_enthalpy_ev": 3.818}
{"bond": "C-F", "radicals_formed": "N[CH]C(=O)OCCl + [F] (fluorine atom)", "bond_dissociation_enthalpy_ev": 4.221}
{"bond": "C-C", "radicals_formed": "N[CH]F + O=[C]OCCl", "bond_dissociation_enthalpy_ev": 3.893}
{"bond": "C-O", "radicals_formed": "NC(F)[C]=O + [O]CCl", "bond_dissociation_enthalpy_ev": 4.163}
{"bond": "C-O", "radicals_formed": "NC(F)C([O])=O + [CH2]Cl", "bond_dissociation_enthalpy_ev": 3.812}
{"bond": "C-Cl", "radicals_formed": "[CH2]OC(=O)C(N)F + [Cl] (chlorine atom)", "bond_dissociation_enthalpy_ev": 3.554}
{"bond": "N-H", "radicals_formed": "[NH]C(F)C(=O)OCCl + [H] (hydrogen atom)", "bond_dissociation_enthalpy_ev": 4.603}
{"bond": "C-H", "radicals_formed": "N[C](F)C(=O)OCCl + [H] (hydrogen atom)", "bond_dissociation_enthalpy_ev": 3.763}
{"bond": "C-H", "radicals_formed": "NC(F)C(=O)O[CH]Cl + [H] (hydrogen atom)", "bond_dissociation_enthalpy_ev": 4.278}

CN(C)c1ccc2ccc(C(=O)O)nc2c1:

{"bond": "C-N", "radicals_formed": "[CH3] (methyl radical) + C[N]c1ccc2ccc(C(=O)O)nc2c1", "bond_dissociation_enthalpy_ev": 3.085}
{"bond": "C-N", "radicals_formed": "C[N]C + O=C(O)c1ccc2cc[c]cc2n1", "bond_dissociation_enthalpy_ev": 4.197}
{"bond": "C-C", "radicals_formed": "CN(C)c1ccc2cc[c]nc2c1 + O=[C]O", "bond_dissociation_enthalpy_ev": 4.433}
{"bond": "C-O", "radicals_formed": "CN(C)c1ccc2ccc([C]=O)nc2c1 + [OH] (hydroxyl radical)", "bond_dissociation_enthalpy_ev": 4.903}
{"bond": "C-H", "radicals_formed": "[CH2]N(C)c1ccc2ccc(C(=O)O)nc2c1 + [H] (hydrogen atom)", "bond_dissociation_enthalpy_ev": 3.918}
{"bond": "C-H", "radicals_formed": "CN(C)c1[c]cc2ccc(C(=O)O)nc2c1 + [H] (hydrogen atom)", "bond_dissociation_enthalpy_ev": 4.821}
{"bond": "C-H", "radicals_formed": "CN(C)c1c[c]c2ccc(C(=O)O)nc2c1 + [H] (hydrogen atom)", "bond_dissociation_enthalpy_ev": 4.901}
{"bond": "C-H", "radicals_formed": "CN(C)c1ccc2[c]cc(C(=O)O)nc2c1 + [H] (hydrogen atom)", "bond_dissociation_enthalpy_ev": 4.887}
{"bond": "C-H", "radicals_formed": "CN(C)c1ccc2c[c]c(C(=O)O)nc2c1 + [H] (hydrogen atom)", "bond_dissociation_enthalpy_ev": 5.035}
{"bond": "O-H", "radicals_formed": "CN(C)c1ccc2ccc(C([O])=O)nc2c1 + [H] (hydrogen atom)", "bond_dissociation_enthalpy_ev": 4.893}
{"bond": "C-H", "radicals_formed": "CN(C)c1[c]c2nc(C(=O)O)ccc2cc1 + [H] (hydrogen atom)", "bond_dissociation_enthalpy_ev": 4.952}

C=Cc1cccc(OC(C)=O)c1OC(C)=O:

{"bond": "C-C", "radicals_formed": "[CH]=C (vinyl radical) + CC(=O)Oc1[c]cccc1OC(C)=O", "bond_dissociation_enthalpy_ev": 5.070}
{"bond": "C-O", "radicals_formed": "C=Cc1ccc[c]c1OC(C)=O + CC([O])=O", "bond_dissociation_enthalpy_ev": 4.362}
{"bond": "C-O", "radicals_formed": "C=Cc1cccc([O])c1OC(C)=O + C[C]=O (acetyl radical)", "bond_dissociation_enthalpy_ev": 3.231}
{"bond": "C-C", "radicals_formed": "C=Cc1cccc(O[C]=O)c1OC(C)=O + [CH3] (methyl radical)", "bond_dissociation_enthalpy_ev": 4.062}
{"bond": "C-O", "radicals_formed": "C=Cc1[c]c(OC(C)=O)ccc1 + CC([O])=O", "bond_dissociation_enthalpy_ev": 4.287}
{"bond": "C-O", "radicals_formed": "C=Cc1cccc(OC(C)=O)c1[O] + C[C]=O (acetyl radical)", "bond_dissociation_enthalpy_ev": 3.125}
{"bond": "C-C", "radicals_formed": "C=Cc1cccc(OC(C)=O)c1O[C]=O + [CH3] (methyl radical)", "bond_dissociation_enthalpy_ev": 4.084}
{"bond": "C-H", "radicals_formed": "[CH]=Cc1cccc(OC(C)=O)c1OC(C)=O + [H] (hydrogen atom)", "bond_dissociation_enthalpy_ev": 4.830}
{"bond": "C-H", "radicals_formed": "C=[C]c1cccc(OC(C)=O)c1OC(C)=O + [H] (hydrogen atom)", "bond_dissociation_enthalpy_ev": 4.481}
{"bond": "C-H", "radicals_formed": "C=Cc1[c]ccc(OC(C)=O)c1OC(C)=O + [H] (hydrogen atom)", "bond_dissociation_enthalpy_ev": 4.909}
{"bond": "C-H", "radicals_formed": "C=Cc1c[c]cc(OC(C)=O)c1OC(C)=O + [H] (hydrogen atom)", "bond_dissociation_enthalpy_ev": 4.912}
{"bond": "C-H", "radicals_formed": "C=Cc1cc[c]c(OC(C)=O)c1OC(C)=O + [H] (hydrogen atom)", "bond_dissociation_enthalpy_ev": 4.961}
{"bond": "C-H", "radicals_formed": "[CH2]C(=O)Oc1cccc(C=C)c1OC(C)=O + [H] (hydrogen atom)", "bond_dissociation_enthalpy_ev": 4.282}
{"bond": "C-H", "radicals_formed": "[CH2]C(=O)Oc1c(C=C)cccc1OC(C)=O + [H] (hydrogen atom)", "bond_dissociation_enthalpy_ev": 4.276}